Computed electron affinities of radicals (isolated molecules, 298.15 K, ±0.5 kcal/mol)

| radical | anion | electron affinity (kcal/mol) |
| --- | --- | --- |
| [CH2]S(=O)(=O)C=CBr | [CH2-]S(=O)(=O)C=CBr | 61.3 |
| [CH2]C(=O)Nc1coc(C2CC2)n1 | [CH2-]C(=O)Nc1coc(C2CC2)n1 | 42.4 |
| CC(=O)[N]c1coc(C2CC2)n1 | CC(=O)[N-]c1coc(C2CC2)n1 | 60.4 |
| O=S(=O)([C]1CCC2CCCCCC12)c1ccncn1 | O=S(=O)(c1ccncn1)[C-]1CCC2CCCCCC12 | 51.1 |
| CC(=O)[CH]COCOCS | CC(=O)[CH-]COCOCS | 56.6 |
| CC(=O)CCOCOC[S] | CC(=O)CCOCOC[S-] | 57.3 |
| CC(C)(C)CC1=NC=N[N]1 | CC(C)(C)Cc1ncn[n-]1 | 76.3 |